# Computed geometry (gas phase, Å, at the energy minimum)

## CC[C@@H]1CCC[C@@]1(/N=C(\c1nc(B(O)O)ns1)C(C)C)C(=O)O, C14H22BN3O4S

Rotational constants (GHz): 0.339, 0.198, 0.150

45
CC[C@@H]1CCC[C@@]1(/N=C(\c1nc(B(O)O)ns1)C(C)C)C(=O)O
C -0.204 0.675 -0.542
H -4.338 1.547 -1.173
C 0.597 1.783 0.110
H -3.601 3.146 -1.158
H -2.079 -3.047 2.703
H 3.224 2.131 -0.534
H -2.080 2.400 0.712
N -0.554 -0.448 0.319
C 3.720 -0.061 0.812
N 2.393 -0.004 0.487
H 6.511 1.581 -0.065
C 1.722 -0.937 1.116
H -2.709 0.672 -2.782
C -3.815 2.269 -0.547
H -1.252 2.198 -1.613
H -0.452 -4.490 1.372
S 2.781 -1.869 2.100
C -0.775 -0.376 -2.669
O 0.375 1.882 1.430
C 0.259 -1.150 1.003
H -0.671 -0.106 -3.718
C -2.534 1.679 0.029
H -4.495 2.573 0.247
C -0.125 -3.596 0.843
C -1.740 -2.176 2.143
H -2.760 0.788 0.618
O 4.188 2.081 -0.484
H -2.598 -0.514 -1.487
H -0.738 -3.481 -0.052
H 0.877 2.652 1.727
H 0.311 -2.507 2.640
H 1.188 -0.574 -1.675
O 1.270 2.591 -0.487
C -2.039 0.242 -2.040
C -1.536 1.299 -1.053
H -2.368 -2.058 1.263
C 0.413 0.167 -1.852
O 6.024 0.863 0.345
H 0.874 1.020 -2.347
H -0.814 -1.463 -2.620
B 4.689 1.021 0.187
C -0.287 -2.362 1.734
N 4.102 -1.006 1.659
H 0.909 -3.745 0.532
H -1.864 -1.291 2.764

## CC[C@@H]1CCC[C@]1(/N=C(/c1nc(B(O)O)ns1)C(C)C)C(=O)O, C14H22BN3O4S

Rotational constants (GHz): 0.461, 0.133, 0.117

45
CC[C@@H]1CCC[C@]1(/N=C(/c1nc(B(O)O)ns1)C(C)C)C(=O)O
C -0.749 -1.839 0.346
S -0.005 0.421 -3.081
H -1.825 1.375 1.139
C -0.824 -1.640 -4.034
C 0.106 -3.083 0.101
C -0.346 -0.691 -0.552
H -2.472 -2.500 -0.796
O 1.083 0.037 3.228
H -0.167 -3.854 0.821
C -0.453 -0.853 -2.022
H -1.701 2.951 2.840
H -0.857 1.861 3.923
H 2.662 4.418 1.524
N -0.875 -1.902 -2.682
O -1.700 -3.961 -4.495
C 2.295 2.414 0.775
O -1.279 -2.569 -6.355
H -1.643 -3.939 -3.535
C 0.241 0.883 1.161
H 1.769 -0.538 3.591
H -1.584 -3.341 -6.837
H 2.450 1.855 -0.151
C 0.464 2.892 2.530
H 2.908 1.928 1.540
H -0.058 -3.473 -0.901
H 1.231 2.629 3.260
C -2.243 -2.140 0.205
O 2.026 -0.749 1.360
H 0.401 3.979 2.503
C 1.205 -0.044 1.885
H 3.795 3.898 0.280
H 1.164 -2.855 0.224
C 2.754 3.855 0.595
H 0.238 2.830 0.395
H -0.578 -1.518 1.373
H -2.845 -1.253 0.400
H -2.527 -2.909 0.923
C -1.098 1.088 1.900
B -1.289 -2.776 -5.020
H -1.460 0.178 2.375
C 0.830 2.320 1.162
H 2.153 4.359 -0.162
C -0.881 2.237 2.904
N -0.386 -0.455 -4.417
N 0.073 0.471 -0.223